Enthalpies of homolysis, calculated (isolated molecules, 298.15 K, ±2 kJ/mol)

**CC1CCCC(F)C1**

bond  radicals formed                        enthalpy of homolysis (kJ/mol)
C-F   CC1C[CH]CCC1 + fluorine atom, [F]      483
C-H   [CH2]C1CCCC(F)C1 + hydrogen atom, [H]  426
C-H   CC1[CH]C(F)CCC1 + hydrogen atom, [H]   420
C-H   CC1CC[CH]C(F)C1 + hydrogen atom, [H]   419
C-H   CC1[CH]CCC(F)C1 + hydrogen atom, [H]   416
C-H   CC1C[CH]CC(F)C1 + hydrogen atom, [H]   414
C-H   CC1CCC[C](F)C1 + hydrogen atom, [H]    411
C-H   C[C]1CCCC(F)C1 + hydrogen atom, [H]    407
C-C   methyl radical, [CH3] + FC1C[CH]CCC1   373

**CC(=N)P(C)C**

bond  radicals formed                       enthalpy of homolysis (kJ/mol)
C-H   [CH2]P(C)C(C)=N + hydrogen atom, [H]  401
C-H   [CH2]C(=N)P(C)C + hydrogen atom, [H]  386
N-H   CC(=[N])P(C)C + hydrogen atom, [H]    355
C-C   methyl radical, [CH3] + CP(C)[C]=N    345
C-P   C[P]C(C)=N + methyl radical, [CH3]    297
C-P   C[C]=N + C[P]C                        282

**CC1(C(=O)O)CCSC1**

bond  radicals formed                            enthalpy of homolysis (kJ/mol)
O-H   CC1(C([O])=O)CCSC1 + hydrogen atom, [H]    458
C-O   CC1([C]=O)CCSC1 + hydroxyl radical, [OH]   456
C-H   [CH2]C1(C(=O)O)CCSC1 + hydrogen atom, [H]  428
C-H   CC1(C(=O)O)[CH]CSC1 + hydrogen atom, [H]   417
C-H   CC1(C(=O)O)C[CH]SC1 + hydrogen atom, [H]   385
C-H   CC1(C(=O)O)[CH]SCC1 + hydrogen atom, [H]   380
C-C   C[C]1CCSC1 + O=[C]O                        373
C-C   methyl radical, [CH3] + O=C(O)[C]1CCSC1    339

**C#CCc1ccncn1**

bond  radicals formed                       enthalpy of homolysis (kJ/mol)
C-H   [C]#CCc1ccncn1 + hydrogen atom, [H]   559
C-H   C#CCc1[c]cncn1 + hydrogen atom, [H]   481
C-C   [C]#C + [CH2]c1ccncn1                 480
C-H   C#CCc1ccn[c]n1 + hydrogen atom, [H]   455
C-H   C#CCc1c[c]ncn1 + hydrogen atom, [H]   447
C-C   C#C[CH2] + [c]1ccncn1                 369
C-H   C#C[CH]c1ccncn1 + hydrogen atom, [H]  343